Electron affinities of radicals, calculated (gas phase, 298.15 K, ±0.5 kcal/mol):

radical: anion | electron affinity (kcal/mol)
CC[Si](C)(CCCCC1CCCC[N]1)c1ccnnc1: CC[Si](C)(CCCCC1CCCC[N-]1)c1ccnnc1 | 33.6
C=CC=N[CH]C(=O)O: C=CC=N[CH-]C(=O)O | 50.4
C=CC=NCC([O])=O: C=CC=NCC(=O)[O-] | 84.0
COC(=O)[CH]NC(=O)NCC1CC1: COC(=O)[CH-]NC(=O)NCC1CC1 | 40.9
COC(=O)C[N]C(=O)NCC1CC1: COC(=O)C[N-]C(=O)NCC1CC1 | 62.1
COC(=O)CNC(=O)[N]CC1CC1: COC(=O)CNC(=O)[N-]CC1CC1 | 58.7
O=C1[CH]C([N+](=O)[O-])CCN1C(F)(F)F: O=C1[CH-]C([N+](=O)[O-])CCN1C(F)(F)F | 65.7
CC(C)CO[CH]C=O: CC(C)CO[CH-]C=O | 32.5
O=C[CH]C(CCO)COc1ccccc1: O=C[CH-]C(CCO)COc1ccccc1 | 57.5
[O]CCC(CC=O)COc1ccccc1: O=CCC(CC[O-])COc1ccccc1 | 53.7
O=C([S])Cc1ccccc1: O=C([S-])Cc1ccccc1 | 69.7
O=C(S)[CH]c1ccccc1: O=C(S)[CH-]c1ccccc1 | 54.7
CC[C](O)C(=O)NCSC: CC[C-](O)C(=O)NCSC | 28.7
CCC([O])C(=O)NCSC: CCC([O-])C(=O)NCSC | 64.7
CCC(O)C(=O)[N]CSC: CCC(O)C(=O)[N-]CSC | 77.2
COP(OC)OC[CH]C(C)=O: COP(OC)OC[CH-]C(C)=O | 52.8
[CH2]C(=O)CCOP(OC)OC: [CH2-]C(=O)CCOP(OC)OC | 49.3
NCC=CC(=O)O[CH]C(N)=O: NCC=CC(=O)O[CH-]C(N)=O | 39.5
[NH]C(=O)COC(=O)C=CCN: [NH-]C(=O)COC(=O)C=CCN | 73.1